Bond dissociation enthalpies, computed (gas phase, 298.15 K, from a machine-learned potential, ±0.02 eV)

C#CC1(C)NCCC1N:

bond: radicals formed; bond dissociation enthalpy (eV)
- C-C: C#C[C]1NCCC1N + methyl radical, [CH3]; 3.102
- C-N: C#CC1(C)[CH]CCN1 + amino radical, [NH2]; 3.761
- C-H: C#CC1(C)N[CH]CC1N + hydrogen atom, [H]; 3.971
- C-H: C#CC1(C)NCC[C]1N + hydrogen atom, [H]; 4.047
- N-H: C#CC1(C)[N]CCC1N + hydrogen atom, [H]; 4.121
- C-H: C#CC1(C)NC[CH]C1N + hydrogen atom, [H]; 4.252
- N-H: C#CC1(C)NCCC1[NH] + hydrogen atom, [H]; 4.393
- C-H: C#CC1([CH2])NCCC1N + hydrogen atom, [H]; 4.430
- C-C: [C]#C + C[C]1NCCC1N; 5.084
- C-H: [C]#CC1(C)NCCC1N + hydrogen atom, [H]; 5.691

C=CC=CP(C)C:

- C-P: C=CC=C[P]C + methyl radical, [CH3]; 2.948
- C-P: [CH]=CC=C + C[P]C; 3.707
- C-H: [CH2]P(C)C=CC=C + hydrogen atom, [H]; 4.238
- C-H: C=[C]C=CP(C)C + hydrogen atom, [H]; 4.353
- C-H: C=C[C]=CP(C)C + hydrogen atom, [H]; 4.373
- C-H: C=CC=[C]P(C)C + hydrogen atom, [H]; 4.441
- C-H: [CH]=CC=CP(C)C + hydrogen atom, [H]; 4.852
- C-C: vinyl radical, [CH]=C + [CH]=CP(C)C; 4.976

C=C(C1CO1)C(F)(F)F:

- C-H: C=C([C]1CO1)C(F)(F)F + hydrogen atom, [H]; 4.088
- C-H: C=C(C1[CH]O1)C(F)(F)F + hydrogen atom, [H]; 4.559
- C-C: C=[C]C1CO1 + F[C](F)F; 4.641
- C-C: C=[C]C(F)(F)F + [CH]1CO1; 4.746
- C-H: [CH]=C(C1CO1)C(F)(F)F + hydrogen atom, [H]; 4.955
- C-F: C=C([C](F)F)C1CO1 + fluorine atom, [F]; 5.078

CC#CC=CC1CC1:

- C-H: [CH2]C#CC=CC1CC1 + hydrogen atom, [H]; 3.776
- C-H: CC#CC=C[C]1CC1 + hydrogen atom, [H]; 3.999
- C-H: CC#C[C]=CC1CC1 + hydrogen atom, [H]; 4.428
- C-H: CC#CC=[C]C1CC1 + hydrogen atom, [H]; 4.763
- C-H: CC#CC=CC1[CH]C1 + hydrogen atom, [H]; 4.782
- C-C: [CH]=CC#CC + [CH]1CC1; 4.945
- C-C: methyl radical, [CH3] + [C]#CC=CC1CC1; 5.226
- C-C: [C]#CC + [CH]=CC1CC1; 6.033